Calculated positions (Å), a relaxed molecule. Atoms in the order of the SMILES, hydrogens last

## CC(=O)NCC(=O)OC(=O)COC(F)(F)F

24
CC(=O)NCC(=O)OC(=O)COC(F)(F)F
C 3.35 -0.27 1.29
C 2.28 -0.39 0.23
O 1.91 0.55 -0.45
N 1.74 -1.64 0.07
C 0.55 -1.77 -0.72
C -0.67 -1.24 0.00
O -0.71 -0.81 1.11
O -1.77 -1.36 -0.80
C -2.89 -0.61 -0.47
O -3.96 -1.11 -0.46
C -2.64 0.86 -0.20
O -1.49 1.27 -0.93
C -0.99 2.46 -0.55
F 0.00 2.76 -1.36
F -1.91 3.43 -0.63
F -0.55 2.45 0.70
H 2.90 0.17 2.18
H 4.12 0.40 0.93
H 3.78 -1.23 1.55
H 1.90 -2.31 0.80
H 0.38 -2.81 -0.98
H 0.67 -1.20 -1.64
H -3.52 1.40 -0.54
H -2.50 0.99 0.87